## Proton affinities, computed (gas phase, 298.15 K, ±0.02 eV)

### O=S(=O)(CCO)C1CC1

ion formed: atom | proton affinity (eV)
O=S(=[OH+])(CCO)C1CC1: O | 8.882

### O=[N+]([O-])C1(F)CCNS1

O=[N+]([O-])C1(F)CC[NH2+]S1: N | 8.553
O=[N+]([O-])C1(F)CCN[SH+]1: S | 7.784

### O=[N+]([O-])C1(S)CNCS1

O=[N+]([O-])C1(S)C[NH2+]CS1: N | 8.934
O=[N+]([O-])C1(S)CNC[SH+]1: S | 8.058
O=[N+]([O-])C1([SH2+])CNCS1: S | 7.808

### O=[N+]([O-])C1CCCOC1

O=[N+]([O-])C1CCC[OH+]C1: O | 8.518

### O=[N+]([O-])C1CCCSC1

O=[N+]([O-])C1CCC[SH+]C1: S | 8.588

### O=[N+]([O-])C1CCNCS1

O=[N+]([O-])C1CC[NH2+]CS1: N | 9.323

### O=[N+]([O-])C1CCOCN1

O=[N+]([O-])C1CCOC[NH2+]1: N | 8.921
O=[N+]([O-])C1CC[OH+]CN1: O | 8.147

### O=[N+]([O-])C1CCSC1

O=[N+]([O-])C1CC[SH+]C1: S | 8.480